Isomers, calculated (gas phase, 298.15 K)

C9H9ClO2 (±0.01 eV)

isomer: ΔH relative to the lowest isomer listed (eV)
O=C[C@H](/C=C/CCl)c1ccco1: 0.000
O=C[C@H](/C=C\CCl)c1ccco1: 0.042

C5H10FN (±0.014 eV)

FC1CCNCC1: 0.000
CN1CC[C@H](F)C1: 0.384
C=CC[C@H](N)CF: 0.665
C=CN(C)CCF: 1.010
C[C@H]1CCN(F)C1: 1.844

C9H14O2 (±0.009 eV)

COC(=O)[C@H]1CCC=C[C@@H]1C: 0.000
COC(=O)[C@H]1CCC=C[C@H]1C: 0.036

C14H19N3O2 (±0.013 eV)

O/N=C/[C@]1(COc2ccccc2)CC[C@H]2NCN[C@H]21: 0.000
O/N=C/[C@]1(COc2ccccc2)CC[C@@H]2NCN[C@@H]21: 0.026
O/N=C\[C@]1(COc2ccccc2)CC[C@H]2NCN[C@H]21: 0.093
O/N=C/[C@]1(COc2ccccc2)CC[C@@H]2NCN[C@H]21: 0.613

C17H25ClS (±0.013 eV)

CCC[C@]1(Cl)C[C@H](CCCc2ccccc2)S[C@H]1C: 0.000
CCC[C@]1(Cl)C[C@H](CCCc2ccccc2)S[C@@H]1C: 0.029
CCC[C@]1(Cl)C[C@@H](CCCc2ccccc2)S[C@@H]1C: 0.034
CCC[C@]1(Cl)C[C@@H](CCCc2ccccc2)S[C@H]1C: 0.062

C6H11ClN2O (±0.02 eV)

NCN1CC[C@H](Cl)CC1=O: 0.000
CC(=O)N[C@H]1CNC[C@H]1Cl: 0.241
C=CCNC(=O)[C@H](N)CCl: 0.668
O=C(NCCl)NCC1CC1: 0.746
N[C@H](Cl)C(=O)NCC1CC1: 0.902
CC(=O)NN1CC[C@H](Cl)C1: 1.124
CN(C)[C@H]1NC(=O)[C@@H]1CCl: 1.155
CC(=O)N[C@H]1CCN(Cl)C1: 1.216
CN(C)[C@H]1C(=O)N[C@@H]1CCl: 1.274
CN(C)N1C[C@H](Cl)CC1=O: 1.328
CN(C)C[C@](O)(C#N)CCl: 1.388
CN(C)[C@H]1CC(=O)N(Cl)C1: 1.748